## Acidities (computed, gas phase, 298.15 K, machine-learned potential, ±0.6 kcal/mol)

### CC(=O)C1CCCC(N)C1

{"ion_formed": "[CH2-]C(=O)C1CCCC(N)C1", "atom": "C", "deprotonation_enthalpy_kcal_per_mol": 364.0}
{"ion_formed": "CC(=O)[C-]1CCCC(N)C1", "atom": "C", "deprotonation_enthalpy_kcal_per_mol": 364.5}
{"ion_formed": "CC(=O)C1CCCC([NH-])C1", "atom": "N", "deprotonation_enthalpy_kcal_per_mol": 387.0}

### CC(C)c1cccc2cc(C(=O)O)[nH]c12

{"ion_formed": "CC(C)c1cccc2cc(C(=O)O)[n-]c12", "atom": "N", "deprotonation_enthalpy_kcal_per_mol": 332.9}
{"ion_formed": "CC(C)c1cccc2cc(C(=O)[O-])[nH]c12", "atom": "O", "deprotonation_enthalpy_kcal_per_mol": 334.2}

### CC(=O)Nc1cc(Br)c2c(c1)OC(B(O)O)C2

{"ion_formed": "CC(=O)[N-]c1cc(Br)c2c(c1)OC(B(O)O)C2", "atom": "N", "deprotonation_enthalpy_kcal_per_mol": 341.7}
{"ion_formed": "CC(=O)Nc1cc(Br)c2c(c1)OC(B([O-])O)C2", "atom": "O", "deprotonation_enthalpy_kcal_per_mol": 347.7}
{"ion_formed": "[CH2-]C(=O)Nc1cc(Br)c2c(c1)OC(B(O)O)C2", "atom": "C", "deprotonation_enthalpy_kcal_per_mol": 361.8}

### NC(Br)C(=O)OCCl

{"ion_formed": "N[C-](Br)C(=O)OCCl", "atom": "C", "deprotonation_enthalpy_kcal_per_mol": 356.6}

### CC(=O)Oc1cccnc1C(N)=O

{"ion_formed": "[CH2-]C(=O)Oc1cccnc1C(N)=O", "atom": "C", "deprotonation_enthalpy_kcal_per_mol": 354.6}
{"ion_formed": "CC(=O)Oc1cccnc1C([NH-])=O", "atom": "N", "deprotonation_enthalpy_kcal_per_mol": 357.1}